# Geometry and vibrations, calculated (isolated molecules, Å, at the energy minimum)

## CN(c1nnc(CO)o1)[C@]12CCCC[C@@H]1CCC2, C13H21N3O2

Frequencies (harmonic, cm-1): 27, 54, 72, 81, 116, 138, 142, 170, 184, 191, 201, 244, 266, 312, 332, 341, 382, 392, 405, 436, 453, 486, 490, 538, 606, 615, 649, 665, 734, 758, 780, 810, 834, 858, 876, 888, 919, 935, 943, 960, 977, 1000, 1020, 1023, 1052, 1055, 1070, 1078, 1081, 1099, 1115, 1121, 1150, 1160, 1164, 1197, 1204, 1220, 1236, 1241, 1252, 1258, 1268, 1294, 1300, 1312, 1326, 1335, 1339, 1359, 1374, 1376, 1384, 1389, 1412, 1419, 1458, 1478, 1487, 1490, 1496, 1497, 1506, 1510, 1512, 1518, 1526, 1539, 1620, 1665, 2996, 3018, 3027, 3029, 3030, 3036, 3040, 3049, 3057, 3065, 3074, 3081, 3090, 3091, 3095, 3113, 3115, 3132, 3136, 3239, 3854
Zero-point energy: 894.9 kJ/mol
Entropy at 298.15 K (vibrations below 60 cm^-1 counted as 60): 541.7 J/(mol K)
Rotational constants (GHz): 0.828, 0.262, 0.243

39
C13H21N3O2
C -1.5102 -0.7813 -0.4742
N -0.2331 -0.0825 -0.3502
C 0.0204 0.7961 -1.3524
N 0.8965 1.7583 -1.4305
N 0.7213 2.3222 -2.7017
C -0.2288 1.6724 -3.2665
C -0.7970 1.8694 -4.6176
O -2.1621 2.2333 -4.4794
O -0.7349 0.6797 -2.4778
C 0.4740 0.1447 0.9440
C 1.9796 -0.0282 0.7216
C 2.3082 -1.4806 0.3759
C 1.8496 -2.4553 1.4595
C 0.3572 -2.3053 1.7654
C 0.0644 -0.8399 2.0550
C -1.3015 -0.3686 2.5790
C -1.3636 1.1278 2.1772
C 0.0122 1.4651 1.5734
H -1.5996 -1.5163 0.3089
H -1.5501 -1.2963 -1.4306
H -2.3616 -0.0988 -0.4176
H -0.2094 2.6531 -5.0963
H -0.6985 0.9450 -5.1926
H -2.5519 2.2643 -5.3545
H 2.3377 0.6472 -0.0500
H 2.4788 0.2490 1.6542
H 1.8250 -1.7368 -0.5707
H 3.3827 -1.5826 0.2179
H 2.0725 -3.4810 1.1628
H 2.4161 -2.2596 2.3749
H 0.0864 -2.9129 2.6316
H -0.2219 -2.6841 0.9224
H 0.7722 -0.5692 2.8470
H -2.1370 -0.9279 2.1615
H -1.3514 -0.4978 3.6597
H -2.1426 1.2862 1.4313
H -1.6027 1.7710 3.0215
H 0.7189 1.7376 2.3601
H -0.0156 2.2829 0.8579

## CN(c1nnc(Cl)o1)[C@H](/C=N/O)/N=C/[C@H]1S[C@H]1C(=O)O, C9H10ClN5O4S

Frequencies (harmonic, cm-1): 39, 44, 52, 58, 72, 86, 99, 108, 116, 140, 172, 181, 210, 232, 236, 259, 295, 315, 325, 351, 369, 376, 412, 428, 453, 489, 512, 571, 592, 625, 637, 669, 676, 700, 751, 760, 771, 807, 878, 923, 952, 976, 985, 997, 1001, 1012, 1051, 1060, 1062, 1113, 1150, 1160, 1163, 1183, 1210, 1221, 1254, 1275, 1294, 1319, 1327, 1361, 1406, 1423, 1432, 1461, 1466, 1496, 1514, 1555, 1644, 1694, 1709, 1801, 3055, 3067, 3085, 3138, 3149, 3167, 3179, 3191, 3644, 3838
Zero-point energy: 550.5 kJ/mol
Entropy at 298.15 K (vibrations below 60 cm^-1 counted as 60): 606.3 J/(mol K)
Rotational constants (GHz): 0.326, 0.236, 0.170

30
C9H10ClN5O4S
C 1.6906 -1.9845 -0.3432
N 0.2664 -1.6456 -0.3866
C -0.2647 -1.4089 0.8502
N 0.3334 -1.3587 1.9958
N -0.6848 -1.1715 2.9520
C -1.7766 -1.1119 2.2799
Cl -3.3330 -0.8715 2.8582
O -1.6173 -1.2571 0.9451
C -0.1387 -0.6605 -1.4020
C 0.1910 -1.1323 -2.7817
N -0.7790 -1.4590 -3.5366
O -0.3190 -1.8572 -4.7898
N 0.5774 0.5841 -1.1346
C -0.1043 1.4920 -0.5632
C 0.5818 2.7077 -0.0653
S -0.4213 4.1579 0.3083
C 0.4557 3.0393 1.3994
C -0.3236 2.0726 2.2406
O -1.4492 1.7087 2.0144
O 0.4308 1.6110 3.2397
H 1.9843 -2.3545 -1.3209
H 2.3100 -1.1314 -0.0693
H 1.8284 -2.7730 0.3897
H -1.2221 -0.5474 -1.3284
H 1.2191 -1.1511 -3.1292
H -1.1313 -2.0676 -5.2564
H -1.1730 1.4067 -0.3596
H 1.5533 2.8875 -0.5049
H 1.3456 3.4299 1.8714
H -0.0299 0.8464 3.6270

## CN(c1nnc(Cl)o1)[C@H](/C=N/O)/N=C/[C@H]1S[C@@H]1C(=O)O, C9H10ClN5O4S

Frequencies (harmonic, cm-1): 14, 22, 36, 45, 47, 58, 72, 87, 111, 133, 146, 169, 178, 211, 216, 226, 272, 308, 315, 341, 356, 384, 429, 446, 471, 471, 526, 566, 581, 618, 638, 657, 663, 682, 724, 745, 752, 803, 908, 930, 954, 974, 975, 988, 1004, 1017, 1043, 1065, 1073, 1096, 1152, 1154, 1164, 1171, 1191, 1226, 1242, 1275, 1277, 1325, 1377, 1382, 1412, 1435, 1458, 1462, 1466, 1507, 1524, 1566, 1654, 1696, 1710, 1819, 3045, 3068, 3086, 3131, 3144, 3174, 3178, 3203, 3771, 3838
Zero-point energy: 549.3 kJ/mol
Entropy at 298.15 K (vibrations below 60 cm^-1 counted as 60): 625.4 J/(mol K)
Rotational constants (GHz): 0.285, 0.179, 0.122

30
C9H10ClN5O4S
C -0.1363 1.3063 -2.2746
N -0.0474 -0.1167 -1.9607
C 1.1775 -0.7053 -1.9735
N 1.5531 -1.7903 -1.3684
N 2.8794 -2.0158 -1.7819
C 3.1628 -1.0469 -2.5658
Cl 4.6095 -0.7377 -3.3684
O 2.1469 -0.1570 -2.7506
C -0.9355 -0.6494 -0.9310
C -2.3582 -0.2626 -1.1862
N -3.1585 -1.1766 -1.5629
O -4.4450 -0.6687 -1.7333
N -0.5311 -0.1074 0.3618
C -0.0168 -0.9402 1.1717
C 0.5379 -0.4983 2.4726
S 2.1968 0.2481 2.4032
C 0.5669 0.9417 2.7962
C 0.3769 1.3222 4.2266
O 0.3405 0.5580 5.1529
O 0.2496 2.6545 4.3561
H 0.0842 1.9262 -1.4046
H -1.1395 1.5228 -2.6301
H 0.5620 1.5373 -3.0711
H -0.8541 -1.7371 -0.9744
H -2.6951 0.7542 -1.0077
H -4.9439 -1.4433 -2.0027
H 0.0736 -2.0019 0.9386
H 0.4173 -1.1739 3.3093
H 0.1793 1.6288 2.0586
H 0.1474 2.8290 5.3003

## CN(c1nnc(Cl)o1)[C@H](/C=N/O)/N=C/[C@@H]1S[C@@H]1C(=O)O, C9H10ClN5O4S

Frequencies (harmonic, cm-1): 10, 23, 26, 38, 50, 54, 64, 104, 121, 133, 141, 161, 189, 210, 222, 250, 252, 296, 332, 341, 361, 379, 419, 423, 435, 471, 521, 534, 591, 605, 656, 658, 660, 740, 747, 756, 785, 800, 861, 924, 946, 973, 974, 989, 1000, 1009, 1040, 1060, 1076, 1120, 1147, 1153, 1160, 1168, 1213, 1225, 1249, 1279, 1307, 1310, 1350, 1384, 1421, 1433, 1434, 1442, 1467, 1500, 1521, 1564, 1655, 1705, 1709, 1822, 3022, 3050, 3115, 3128, 3133, 3165, 3177, 3190, 3767, 3842
Zero-point energy: 548.7 kJ/mol
Entropy at 298.15 K (vibrations below 60 cm^-1 counted as 60): 624.9 J/(mol K)
Rotational constants (GHz): 0.372, 0.148, 0.114

30
C9H10ClN5O4S
C -0.5968 -2.3308 1.8588
N 0.3907 -1.2546 1.7843
C 1.6673 -1.6044 1.4655
N 2.5876 -0.8860 0.9021
N 3.7440 -1.6891 0.8957
C 3.3941 -2.7964 1.4309
Cl 4.3254 -4.1751 1.6869
O 2.0908 -2.8443 1.8242
C -0.0453 -0.0081 1.1658
C -1.1600 0.5697 1.9887
N -2.2012 1.0338 1.4276
O -3.0751 1.5604 2.3834
N -0.4522 -0.2511 -0.2055
C 0.0526 0.5266 -1.0737
C -0.3065 0.3168 -2.4923
S 0.9941 0.5871 -3.7231
C -0.5588 1.4555 -3.4290
C -0.4724 2.8705 -2.9549
O 0.2272 3.2933 -2.0755
O -1.3141 3.6451 -3.6657
H -0.7915 -2.7699 0.8804
H -1.5227 -1.9135 2.2441
H -0.2438 -3.0942 2.5442
H 0.8100 0.6739 1.2199
H -1.0275 0.6080 3.0672
H -3.8088 1.8680 1.8467
H 0.7452 1.3337 -0.8396
H -0.9204 -0.5584 -2.6568
H -1.3197 1.2917 -4.1782
H -1.2124 4.5421 -3.3221

## CN(c1nnc(O)cc1S)[C@H]1CO[C@@H](O)C[C@H]1O, C10H15N3O4S

Frequencies (harmonic, cm-1): 27, 32, 57, 89, 126, 139, 178, 181, 204, 212, 263, 283, 297, 304, 326, 368, 374, 394, 413, 424, 432, 452, 479, 494, 498, 520, 565, 577, 594, 661, 676, 712, 750, 788, 803, 855, 887, 891, 915, 922, 949, 984, 994, 1015, 1041, 1074, 1099, 1125, 1131, 1151, 1153, 1167, 1193, 1209, 1219, 1225, 1260, 1286, 1294, 1305, 1336, 1348, 1358, 1386, 1394, 1403, 1420, 1432, 1449, 1455, 1461, 1470, 1478, 1504, 1517, 1518, 1593, 1625, 2632, 2993, 2994, 3039, 3064, 3079, 3095, 3096, 3121, 3129, 3143, 3212, 3775, 3776, 3827
Zero-point energy: 688.8 kJ/mol
Entropy at 298.15 K (vibrations below 60 cm^-1 counted as 60): 542.4 J/(mol K)
Rotational constants (GHz): 0.706, 0.235, 0.217

33
C10H15N3O4S
C 1.6046 0.6624 -1.8303
N 0.6077 0.0709 -0.9340
C 1.1224 -1.1329 -0.3823
N 1.8329 -1.0586 0.7235
N 2.3586 -2.1602 1.2743
C 2.1699 -3.3170 0.6721
O 2.7291 -4.4004 1.2409
C 1.4224 -3.4915 -0.4959
C 0.8656 -2.3622 -1.0466
S -0.1162 -2.4327 -2.4839
C 0.0749 0.9979 0.0639
C -0.5550 2.1986 -0.6302
O -1.1100 3.1110 0.3144
C -2.0919 2.5525 1.1436
O -3.2341 2.1632 0.3977
C -1.5916 1.3258 1.8788
C -0.9920 0.3039 0.9220
O -1.9774 -0.3341 0.1270
H 1.9958 -0.1200 -2.4787
H 2.4385 1.1070 -1.2751
H 1.1468 1.4182 -2.4636
H 3.1853 -4.0833 2.0296
H 1.2780 -4.4782 -0.9099
H -0.5767 -1.1823 -2.2960
H 0.8653 1.3576 0.7356
H 0.1810 2.7832 -1.1728
H -1.3186 1.8557 -1.3337
H -2.3540 3.3538 1.8342
H -3.5510 2.9364 -0.0762
H -2.4092 0.8735 2.4383
H -0.8264 1.6484 2.5850
H -0.5179 -0.4848 1.5030
H -2.6567 0.3180 -0.0748

## CN(c1nnc[nH]1)[C@H](N)/N=C\c1ncsn1, C7H10N8S

Frequencies (harmonic, cm-1): 25, 44, 57, 85, 113, 130, 176, 182, 226, 244, 268, 323, 329, 374, 412, 450, 506, 522, 590, 612, 637, 659, 686, 704, 733, 747, 798, 824, 837, 856, 885, 908, 942, 950, 969, 977, 1027, 1040, 1061, 1110, 1123, 1162, 1174, 1236, 1247, 1257, 1316, 1332, 1353, 1383, 1389, 1412, 1426, 1459, 1485, 1490, 1493, 1517, 1550, 1613, 1648, 1696, 3022, 3037, 3109, 3137, 3168, 3234, 3274, 3487, 3573, 3600
Zero-point energy: 516.9 kJ/mol
Entropy at 298.15 K (vibrations below 60 cm^-1 counted as 60): 502.4 J/(mol K)
Rotational constants (GHz): 1.550, 0.208, 0.206

26
C7H10N8S
C 2.0146 0.4781 -1.3922
N 0.6000 0.7779 -1.1982
C 0.3595 2.1231 -0.9422
N 1.2166 3.0936 -1.1341
N 0.5543 4.2774 -0.8276
C -0.6523 3.9579 -0.4606
N -0.8375 2.6070 -0.5225
C -0.0944 -0.1807 -0.3685
N -1.5247 -0.0892 -0.6156
N 0.1419 0.1119 1.0450
C 0.1517 -0.8037 1.9255
C -0.1231 -2.2516 1.7843
N -0.7983 -2.7941 0.7218
C -0.8925 -4.0851 0.9136
S -0.1648 -4.5771 2.3712
N 0.2772 -3.0488 2.7577
H 2.1014 -0.5377 -1.7719
H 2.5857 0.5763 -0.4654
H 2.4220 1.1749 -2.1163
H -1.4152 4.6467 -0.1460
H -1.6261 2.0307 -0.2751
H 0.3177 -1.1574 -0.6343
H -1.9653 -0.9027 -0.2027
H -1.6640 -0.1500 -1.6182
H 0.3979 -0.5188 2.9444
H -1.3823 -4.7587 0.2279